## Electron affinities of radicals, computed (gas phase, 298.15 K, ±0.03 eV)

radical: anion; electron affinity (eV)
- CN(C)c1cccc(C(=O)[CH]c2ccccc2)c1: CN(C)c1cccc(C(=O)[CH-]c2ccccc2)c1; 2.244
- COC(=O)[CH]C(=O)c1cccc(Br)c1: COC(=O)[CH-]C(=O)c1cccc(Br)c1; 3.101